Computed positions (Å), displacements from the relaxed shape (Å), forces (meV/Å, ±9) and work on the way back, half of force times distance (meV), distorted molecules. Atoms in the order of the SMILES, hydrogens last

C[C@@H]1COC(=O)[C@@H]1C(F)(F)F

{"atoms": ["C", "C", "C", "O", "C", "O", "C", "C", "F", "F", "F", "H", "H", "H", "H", "H", "H", "H"],
 "positions": [[-0.505, -1.416, -0.865], [-0.252, 0.089, -0.862], [1.101, 0.472, -1.418], [2.015, 0.394, -0.342], [1.344, 0.536, 0.813], [1.88, 0.55, 1.903], [-0.1, 0.696, 0.539], [-1.04, 0.177, 1.641], [-2.321, 0.219, 1.197], [-0.735, -1.02, 2.032], [-0.971, 1.024, 2.744], [-0.504, -1.785, -1.888], [-1.415, -1.699, -0.377], [0.327, -1.905, -0.355], [-1.097, 0.582, -1.385], [1.132, 1.497, -1.837], [1.403, -0.238, -2.208], [-0.334, 1.821, 0.477]],
 "displacements": [[-0.023, -0.006, -0.019], [0.028, -0.011, -0.02], [0.017, -0.001, 0.007], [0.004, 0.007, -0.013], [-0.016, 0.007, -0.035], [-0.027, 0.04, -0.004], [0.024, -0.025, -0.009], [-0.013, -0.04, -0.007], [-0.017, 0.003, -0.033], [0.0, 0.007, 0.002], [-0.008, 0.025, 0.021], [-0.015, -0.017, -0.013], [0.01, -0.009, 0.006], [0.004, 0.014, -0.039], [-0.016, -0.004, 0.011], [0.03, 0.004, -0.026], [-0.021, -0.023, -0.016], [-0.036, 0.023, -0.01]],
 "forces": [[1213.0, 150.0, -199.0], [-1549.0, 372.0, 175.0], [-47.0, -35.0, -1724.0], [323.0, -129.0, 285.0], [1434.0, 112.0, 2326.0], [-445.0, -114.0, -1408.0], [-1953.0, 1450.0, -69.0], [345.0, 2560.0, 152.0], [716.0, -250.0, 415.0], [-171.0, -996.0, 412.0], [-256.0, -1198.0, -1409.0], [-133.0, 18.0, -37.0], [-487.0, -25.0, 178.0], [-87.0, -179.0, 46.0], [648.0, -148.0, 112.0], [-128.0, -479.0, 245.0], [114.0, 389.0, 412.0], [461.0, -1499.0, 87.0]],
 "work": [[13.0], [25.0], [6.0], [2.0], [52.0], [-7.0], [41.0], [54.0], [13.0], [3.0], [29.0], [-1.0], [2.0], [2.0], [4.0], [6.0], [9.0], [26.0]]}

Sum of the work: 280 meV. Energy above the relaxed shape: 280 meV

C=C[C@@H](C=O)S/C=C\B(O)O

{"atoms": ["C", "C", "C", "C", "O", "S", "C", "C", "B", "O", "O", "H", "H", "H", "H", "H", "H", "H", "H", "H"],
 "positions": [[-3.346, -0.309, 0.428], [-2.516, -1.185, 0.141], [-1.149, -1.381, -0.202], [-0.964, -1.501, -1.701], [-0.277, -2.342, -2.227], [-0.35, 0.171, 0.303], [1.3, -0.263, -0.082], [2.382, 0.511, 0.116], [2.393, 1.94, 0.717], [3.542, 2.664, 0.889], [1.218, 2.513, 1.097], [-2.918, 0.682, 0.497], [-4.403, -0.408, 0.622], [-3.084, -2.353, 0.07], [-0.647, -2.221, 0.278], [-1.49, -0.726, -2.284], [1.404, -1.252, -0.517], [3.32, 0.055, -0.187], [4.328, 2.204, 0.598], [1.349, 3.395, 1.455]],
 "displacements": [[0.0, 0.0, 0.0], [0.095, 0.195, 0.011], [0.0, 0.0, 0.0], [0.0, 0.0, 0.0], [0.0, 0.0, 0.0], [0.0, 0.0, 0.0], [0.0, 0.0, 0.0], [0.0, 0.0, 0.0], [0.0, 0.0, 0.0], [0.0, 0.0, 0.0], [0.0, 0.0, 0.0], [0.0, 0.0, 0.0], [0.0, 0.0, 0.0], [0.0, 0.0, 0.0], [0.0, 0.0, 0.0], [0.0, 0.0, 0.0], [0.0, 0.0, 0.0], [0.0, 0.0, 0.0], [0.0, 0.0, 0.0], [0.0, 0.0, 0.0]],
 "forces": [[-2563.0, 5817.0, 1356.0], [-1265.0, -10631.0, -1289.0], [2089.0, 1192.0, -322.0], [-80.0, -30.0, -166.0], [-15.0, 75.0, 131.0], [762.0, 157.0, -112.0], [85.0, 163.0, 41.0], [17.0, -59.0, -22.0], [23.0, 21.0, 7.0], [-44.0, 13.0, 5.0], [-4.0, 23.0, 8.0], [-471.0, 623.0, 184.0], [190.0, -310.0, -90.0], [1558.0, 2994.0, 148.0], [-332.0, -9.0, 119.0], [13.0, -4.0, 19.0], [-3.0, -1.0, -4.0], [15.0, 10.0, 7.0], [29.0, -18.0, -8.0], [-4.0, -25.0, -10.0]],
 "work": [[0.0], [1104.0], [0.0], [0.0], [0.0], [0.0], [0.0], [0.0], [0.0], [0.0], [0.0], [0.0], [0.0], [0.0], [0.0], [0.0], [0.0], [0.0], [0.0], [0.0]]}

Sum of the work: 1104 meV. Energy above the relaxed shape: 1240 meV